Geometry of C#C[C@@]1(SC)CS[C@]1(OC#N)S(=O)(=O)[C@@](F)(CCC=O)C(C)=O, C13H14FNO5S3 (computed, gas phase, Å, at the energy minimum)

Rotational constants (GHz): 0.328, 0.195, 0.161

37
C13H14FNO5S3
C -1.589 1.054 -0.447
C 0.783 -2.727 -1.782
F -2.253 -0.049 0.053
C -1.608 2.188 0.551
C -3.105 0.478 -2.472
C -1.479 2.905 2.946
H -1.131 2.714 3.975
H -0.065 1.671 1.997
H -3.973 0.260 -1.851
S 0.148 0.503 -0.886
S 2.957 -1.094 -1.389
C -1.144 1.828 1.950
S -0.832 -2.366 -1.001
H 2.658 -4.308 2.013
C 1.970 -2.895 0.379
H 0.865 -2.220 -2.740
N 1.784 -0.311 2.735
C 3.873 -0.536 0.057
C 0.264 -1.196 -0.185
H 3.333 0.248 0.580
C -2.227 1.478 -1.786
H -2.560 -0.455 -2.611
C 2.336 -3.649 1.244
H -1.609 0.905 2.308
O -2.084 3.914 2.677
H 4.090 -1.367 0.722
H 1.022 -3.782 -1.855
H 4.803 -0.135 -0.341
O -1.993 2.585 -2.200
O 1.070 1.332 -0.173
H -1.016 3.003 0.139
H -3.418 0.886 -3.427
C 1.551 -1.977 -0.669
C 0.988 -0.689 1.982
O 0.024 -1.112 1.224
H -2.637 2.551 0.591
O 0.201 0.364 -2.308